Distorted molecules: computed positions (Å) and forces (kcal/mol/Å, ±0.2); atoms in the order of the SMILES, hydrogens last

## C#CC/C=C/O[C@H](C=C)[C@H]1CO1

Energy above the relaxed shape: 31.6 kcal/mol

24
positions, forces
C 0.935 -1.651 -4.180 -68.6 -38.9 -142.3
C 1.553 -1.327 -3.248 55.2 27.4 93.6
C 2.267 -0.960 -2.018 -14.7 -28.6 -0.3
C 1.304 -0.605 -0.906 28.0 -19.0 -24.4
C 1.391 0.606 -0.386 -69.9 -10.8 61.5
O 0.484 1.001 0.704 83.6 52.8 -61.5
C -0.259 0.092 1.359 -56.1 -43.2 -24.3
C -1.596 -0.205 0.566 57.0 41.1 15.7
C -1.936 0.441 -0.548 12.3 -1.1 10.5
C -0.517 0.636 2.752 59.4 -3.4 -30.7
C -1.698 1.426 2.984 70.1 58.3 119.4
O -1.580 0.096 3.429 -31.6 -26.6 17.7
H 0.525 -1.900 -5.203 13.5 9.9 49.7
H 2.933 -1.803 -1.753 -8.0 8.9 1.7
H 2.878 -0.131 -2.230 21.9 24.9 -6.0
H 0.654 -1.432 -0.655 -6.7 12.2 9.4
H 2.055 1.375 -0.735 -2.6 7.1 7.1
H 0.250 -0.871 1.383 5.5 -5.7 10.7
H -2.188 -0.890 1.085 -27.0 -24.9 5.6
H -1.374 1.212 -1.071 5.4 -6.8 10.7
H -2.849 0.180 -0.985 -29.5 -6.2 -16.2
H 0.455 0.773 3.308 -29.5 3.1 -8.3
H -2.377 1.718 2.304 -50.9 8.1 -56.8
H -1.524 2.218 3.859 -16.8 -38.9 -42.6

## C/C=C\[C@H]1C[C@H]1S

Energy above the relaxed shape: 25.2 kcal/mol

17
positions, forces
C 1.992 1.154 -1.193 42.6 8.9 16.8
C 0.943 0.267 -1.598 -43.6 12.6 61.8
C -0.096 -0.120 -0.882 -54.4 -7.7 48.5
C -0.428 0.212 0.558 -31.2 -55.0 -33.0
C -1.843 0.310 1.106 103.9 7.7 62.4
C -0.980 -0.881 1.546 -3.9 30.7 -34.7
S -1.554 -2.444 0.948 62.3 -23.3 -11.2
H 1.912 1.390 -0.119 5.3 -0.3 -11.5
H 2.004 2.100 -1.761 4.6 -11.1 2.9
H 2.913 0.556 -1.362 0.5 23.1 4.0
H 0.832 -0.057 -2.527 9.3 -26.1 -96.8
H -0.902 -0.711 -1.323 12.2 -1.0 -5.7
H 0.263 0.831 0.977 37.2 36.1 33.5
H -2.566 0.115 0.462 -75.8 -16.6 -57.9
H -1.947 1.069 1.860 -11.1 3.9 -1.4
H -0.531 -0.843 2.516 -1.3 -2.2 10.0
H -0.204 -2.997 0.622 -56.8 20.3 12.3

## N#Cc1ccc(-c2cnco2)cc1

Energy above the relaxed shape: 114.8 kcal/mol

19
positions, forces
N -3.529 -3.706 -0.173 -300.1 -331.3 38.0
C -2.836 -2.933 -0.278 263.3 284.4 -35.8
C -1.893 -1.947 -0.265 91.1 149.6 30.8
C -2.219 -0.620 0.468 102.7 -43.4 -60.8
C -1.170 0.440 0.543 -42.1 -64.9 24.0
C 0.089 0.128 0.152 72.6 -1.1 -115.5
C 1.194 1.212 -0.026 -153.7 33.5 147.3
C 1.205 2.517 0.689 -56.8 -78.0 -51.5
N 2.361 3.047 0.343 6.1 92.0 44.3
C 3.058 2.269 -0.260 116.9 -122.7 -67.3
O 2.320 0.898 -0.412 112.0 33.7 -53.3
C 0.389 -1.053 -0.743 33.2 20.4 60.4
C -0.461 -2.092 -0.829 -135.8 112.0 83.3
H -3.108 -0.462 0.984 -36.2 -0.5 10.3
H -1.253 1.319 1.165 -16.3 2.7 -4.1
H 0.401 3.076 1.143 2.4 -3.6 -3.2
H 4.175 2.113 -0.585 -61.9 18.3 17.0
H 1.460 -1.266 -1.014 -29.6 16.7 0.5
H -0.313 -2.942 -1.255 32.2 -117.7 -64.5

## C#CC(=C)CO/C=C\C(F)F

Energy above the relaxed shape: 147.4 kcal/mol

19
positions, forces
C 2.040 -3.847 0.321 -156.0 274.0 -76.3
C 1.503 -2.729 -0.109 45.9 -120.4 63.5
C 0.679 -1.475 -0.270 212.6 -118.8 -271.6
C 0.952 -0.938 -1.578 -52.6 -30.2 148.8
C 0.048 -1.213 0.798 -277.3 94.3 184.5
O -0.830 0.049 0.578 27.2 39.4 7.2
C -0.139 1.258 0.804 142.5 -263.7 76.8
C -0.381 2.424 0.607 -208.8 137.9 -111.6
C -1.841 2.592 -0.201 -62.4 -1.2 -16.6
F -2.841 3.522 0.490 67.0 -47.8 -32.7
F -1.736 3.107 -1.520 16.0 0.4 50.0
H 2.576 -4.617 0.421 89.2 -130.5 18.5
H 1.671 -1.320 -2.192 33.7 -26.0 -31.8
H 0.497 -0.043 -1.679 -28.8 64.8 -29.0
H -1.003 -1.784 1.150 61.6 0.0 -36.6
H 0.384 -1.139 1.783 44.0 5.5 25.1
H 0.936 0.998 1.279 -52.0 14.1 -21.9
H 0.079 3.306 0.613 53.7 66.2 16.0
H -2.512 1.638 -0.475 44.7 42.0 37.9

## NC[C@H](N)C(=O)NCS

Energy above the relaxed shape: 24.0 kcal/mol

20
positions, forces
N 0.851 -1.870 -1.415 -22.7 43.5 49.0
C -0.252 -1.023 -1.845 60.5 62.8 -66.5
C -0.145 0.363 -1.090 -12.3 -35.5 -5.1
N 1.132 1.013 -1.229 -34.2 83.6 -67.1
C -0.390 0.054 0.381 -63.2 3.2 13.5
O -1.304 -0.757 0.715 55.6 32.5 -7.3
N 0.241 0.900 1.241 -85.8 -114.0 44.2
C -0.078 0.821 2.641 21.8 -52.6 10.4
S -1.564 1.619 3.145 -27.8 11.2 4.0
H 0.506 -2.249 -0.545 11.7 -13.1 3.8
H 1.061 -2.584 -2.032 5.5 -36.7 -31.1
H 0.001 -0.728 -2.947 -17.0 -13.9 37.4
H -1.205 -1.453 -1.809 -32.5 -12.1 6.1
H -0.936 1.074 -1.455 12.6 -18.9 12.6
H 1.106 1.564 -2.181 6.2 -31.6 58.4
H 1.862 0.383 -1.315 35.1 -40.5 -2.1
H 0.789 1.531 0.857 75.1 84.3 -45.4
H 0.755 1.222 3.221 -5.1 3.6 -0.9
H -0.177 -0.285 2.952 6.5 38.3 -17.0
H -2.428 0.729 2.596 9.7 5.8 3.1

## O=S1(=O)CCC=C1B(O)O

Energy above the relaxed shape: 227.9 kcal/mol

17
positions, forces
O 0.154 1.274 1.871 86.4 -32.1 31.6
S 0.695 -0.086 1.432 -173.4 410.6 -148.1
O 0.029 -1.044 1.989 -92.9 -293.7 168.0
C 1.982 -0.105 0.499 123.8 -99.0 22.2
C 1.543 -0.955 -0.737 22.0 144.3 -66.5
C 0.117 -0.420 -0.929 281.9 -285.0 -451.9
C -0.536 0.155 -0.240 -248.7 180.9 326.1
B -2.045 0.521 -0.241 20.9 5.8 -103.1
O -2.873 0.351 -1.450 -1.4 9.9 89.7
O -2.401 1.459 0.568 -59.5 39.9 42.3
H 2.466 -0.974 1.238 19.9 51.6 -39.7
H 2.433 0.913 0.368 -4.7 -31.8 4.9
H 2.272 -0.514 -1.613 -42.7 -22.5 42.9
H 1.684 -1.956 -0.830 5.4 -68.3 16.7
H -0.231 -0.664 -2.300 18.2 9.1 78.3
H -3.694 0.806 -1.088 26.8 -18.0 -28.8
H -1.771 1.740 1.213 18.1 -1.7 15.1

## CP(C)C(=O)CC(=O)c1ccc(C(F)(F)F)cc1

Energy above the relaxed shape: 18.9 kcal/mol

30
positions, forces
C -0.926 -1.827 -3.339 -0.2 0.3 0.7
P 0.407 -1.759 -2.077 -0.1 0.1 0.0
C 1.136 -3.431 -2.183 -0.1 -0.4 0.3
C -0.582 -1.993 -0.531 0.3 0.0 -0.1
O -0.230 -2.762 0.340 -0.1 0.1 0.0
C -1.801 -1.092 -0.330 0.0 -0.2 0.1
C -1.477 0.375 -0.542 -0.3 -1.0 -0.4
O -1.881 0.961 -1.525 0.2 0.5 -0.1
C -0.634 1.069 0.476 1.0 0.2 0.9
C -0.313 2.412 0.261 -0.7 0.2 0.9
C 0.470 3.096 1.174 0.6 1.6 -0.5
C 0.937 2.436 2.309 16.6 1.8 -2.6
C 1.821 3.169 3.277 48.6 3.3 -3.2
F 1.499 4.464 3.362 19.8 -18.7 -5.3
F 3.364 3.099 2.831 -103.2 5.6 30.9
F 1.746 2.655 4.509 16.3 7.3 -21.7
C 0.630 1.101 2.531 1.0 -1.2 1.6
C -0.158 0.416 1.613 -0.8 0.4 0.2
H -1.552 -2.713 -3.237 -0.2 -0.1 -0.1
H -0.457 -1.839 -4.322 0.1 0.0 -0.4
H -1.538 -0.929 -3.268 0.2 -0.1 -0.3
H 0.374 -4.210 -2.175 0.1 0.1 0.0
H 1.799 -3.578 -1.333 -0.1 0.1 -0.2
H 1.721 -3.503 -3.098 0.1 0.1 -0.1
H -2.562 -1.356 -1.062 0.0 0.0 -0.1
H -2.181 -1.278 0.673 -0.1 0.1 0.2
H -0.691 2.897 -0.626 0.1 0.3 -0.1
H 0.718 4.135 1.014 0.4 -0.3 -0.2
H 0.997 0.601 3.415 0.4 -0.3 -0.6
H -0.384 -0.626 1.790 0.1 0.2 0.2

## C=C[C@H](Cc1ccccc1)S/C=C\C(=C)C

Energy above the relaxed shape: 8.0 kcal/mol

34
positions, forces
C 2.530 2.502 2.017 5.5 -13.1 72.1
C 2.052 2.517 0.826 57.3 55.1 -121.9
C 0.839 1.987 0.222 -26.4 -16.2 7.8
C -0.133 1.486 1.293 -8.2 -3.1 -2.8
C -1.440 1.018 0.718 -0.9 -0.6 1.0
C -2.394 1.942 0.291 0.6 -0.6 0.3
C -3.588 1.519 -0.281 -0.2 0.1 -0.1
C -3.846 0.160 -0.430 -0.4 0.0 -0.3
C -2.904 -0.769 -0.004 0.2 -0.6 0.0
C -1.709 -0.342 0.566 0.3 0.2 0.3
S 1.205 0.702 -1.031 1.6 1.1 1.3
C 1.962 -0.490 0.001 -0.1 0.6 0.0
C 1.968 -1.829 -0.131 0.1 -0.3 0.2
C 1.316 -2.697 -1.110 -0.2 0.7 -0.3
C 1.497 -4.023 -1.000 0.1 -0.7 0.3
C 0.461 -2.128 -2.205 -0.4 -0.4 0.3
H 3.477 2.933 2.307 -1.7 0.3 -4.6
H 1.943 2.031 2.793 3.2 -0.1 8.0
H 2.745 3.039 0.008 -33.2 -24.8 38.1
H 0.336 2.743 -0.386 3.0 1.5 1.5
H 0.334 0.674 1.852 0.2 0.0 -0.1
H -0.307 2.306 1.994 0.0 0.0 -0.2
H -2.201 3.001 0.411 -0.1 0.4 0.0
H -4.317 2.247 -0.606 -0.2 0.1 0.0
H -4.774 -0.171 -0.872 0.0 0.1 0.0
H -3.096 -1.827 -0.115 -0.1 0.1 0.0
H -0.972 -1.067 0.888 -0.1 0.1 -0.1
H 2.528 -0.057 0.819 -0.1 -0.2 -0.3
H 2.559 -2.359 0.609 0.0 0.1 0.0
H 2.109 -4.441 -0.212 0.0 0.0 -0.1
H 1.037 -4.711 -1.695 0.0 0.0 -0.1
H -0.365 -1.545 -1.800 0.0 0.0 0.0
H 0.056 -2.933 -2.816 0.3 0.3 0.0
H 1.036 -1.462 -2.849 0.1 0.1 -0.2